Calculated bond strengths of N#Cc1ccc(C2C=C2c2ccco2)cc1 (gas phase, 298.15 K, ±3 kJ/mol)

bond  radicals formed                     bond dissociation enthalpy (kJ/mol)
C-C   [C]#N + [c]1ccc(C2C=C2c2ccco2)cc1   564
C-C   N#Cc1cc[c]cc1 + [CH]1C=C1c1ccco1    443
C-C   N#Cc1ccc(C2[C]=C2)cc1 + [c]1ccco1   522
C-H   N#Cc1[c]cc(C2C=C2c2ccco2)cc1 + [H]  477
C-H   N#Cc1c[c]c(C2C=C2c2ccco2)cc1 + [H]  476
C-H   N#Cc1ccc([C]2C=C2c2ccco2)cc1 + [H]  371
C-H   N#Cc1ccc(C2[C]=C2c2ccco2)cc1 + [H]  456
C-H   N#Cc1ccc(C2C=C2c2[c]cco2)cc1 + [H]  505
C-H   N#Cc1ccc(C2C=C2c2c[c]co2)cc1 + [H]  503
C-H   N#Cc1ccc(C2C=C2c2cc[c]o2)cc1 + [H]  501